A relaxed molecule, computed positions (Å). Atoms in no particular order

atom x y z
O1 0.835 1.086 -0.880
C2 -0.008 -1.024 -0.082
H3 2.008 -1.689 -2.146
H4 -0.939 0.622 0.849
H5 -3.067 0.728 2.224
C6 -0.873 -0.456 0.774
H7 0.060 -2.102 -0.162
H8 3.098 0.605 -3.190
C9 -2.590 -0.043 2.824
C10 1.778 -0.671 -1.882
C11 2.346 0.523 -2.426
H12 1.833 2.618 -1.848
C13 0.867 -0.276 -0.948
S14 -1.971 -1.368 1.773
H15 -1.788 0.385 3.421
C16 1.740 1.550 -1.785
H17 -3.329 -0.487 3.484

Bonds of each atom but hydrogen, with their lengths:
O1: C13 1.364, C16 1.361
C2: C6 1.343, H7 1.083, C13 1.441
C6: C2 1.343, H4 1.083, S14 1.742
C9: H5 1.087, S14 1.801, H15 1.088, H17 1.086
C10: H3 1.077, C11 1.430, C13 1.363
C11: H8 1.075, C10 1.430, C16 1.354
C13: O1 1.364, C2 1.441, C10 1.363
S14: C6 1.742, C9 1.801
C16: O1 1.361, C11 1.354, H12 1.074

Double bond: C2=C6
Aromatic bonds: O1:C13, O1:C16, C10:C11, C10:C13, C11:C16

C6=C2 E: S14 and C13 on opposite sides

SMILES: CS/C=C/c1ccco1

Atoms in the order of the SMILES: C9, S14, C6, C2, C13, C10, C11, C16, O1